Calculated geometry (isolated molecules, Å, at the energy minimum)

**Cc1ccc2nc(C=O)[nH]c2c1, C9H8N2O**

Rotational constants (GHz): 2.978, 0.541, 0.459

20
C9H8N2O
C -3.245 -0.274 0.806
C -1.780 -0.391 0.492
C -1.150 -1.655 0.604
C 0.189 -1.840 0.334
C 0.934 -0.724 -0.066
N 2.270 -0.625 -0.394
C 2.436 0.643 -0.692
C 3.701 1.247 -1.112
O 3.793 2.425 -1.384
N 1.295 1.387 -0.582
C 0.305 0.529 -0.178
C -1.051 0.717 0.097
H -3.449 -0.594 1.827
H -3.590 0.752 0.696
H -3.836 -0.904 0.141
H -1.751 -2.499 0.916
H 0.658 -2.809 0.424
H 4.552 0.555 -1.161
H 1.241 2.371 -0.775
H -1.521 1.687 0.008

**Cc1ccc2nc(CN)[nH]c2c1, C9H11N3**

Rotational constants (GHz): 2.757, 0.531, 0.451

23
C9H11N3
C 0.962 3.648 1.098
C 0.540 2.206 1.032
C 0.378 1.474 2.227
C 0.018 0.138 2.235
C -0.188 -0.490 1.006
N -0.539 -1.804 0.721
C -0.598 -1.850 -0.583
C -0.982 -3.040 -1.399
N -0.398 -2.937 -2.736
N -0.308 -0.658 -1.186
C -0.031 0.242 -0.181
C 0.332 1.587 -0.193
H 0.392 4.190 1.851
H 2.017 3.733 1.362
H 0.817 4.144 0.140
H 0.540 1.985 3.167
H -0.105 -0.410 3.158
H -2.067 -3.053 -1.508
H -0.701 -3.934 -0.840
H -0.845 -3.589 -3.364
H 0.583 -3.184 -2.709
H -0.264 -0.534 -2.181
H 0.451 2.137 -1.117

**Cc1ccc2nc(Cc3ccccc3)[nH]c2c1, C15H14N2**

Rotational constants (GHz): 1.172, 0.227, 0.210

31
C15H14N2
C 4.263 2.608 -0.942
C 3.343 1.726 -0.144
C 3.873 0.918 0.884
C 3.083 0.077 1.647
C 1.715 0.040 1.374
N 0.705 -0.705 1.970
C -0.384 -0.357 1.336
C -1.756 -0.871 1.626
C -2.525 -1.191 0.370
C -3.603 -0.407 -0.032
C -4.291 -0.694 -1.210
C -3.904 -1.771 -1.996
C -2.825 -2.559 -1.602
C -2.140 -2.269 -0.431
N -0.160 0.577 0.355
C 1.192 0.845 0.353
C 1.983 1.693 -0.418
H 4.939 2.014 -1.557
H 4.875 3.228 -0.288
H 3.701 3.266 -1.602
H 4.937 0.966 1.078
H 3.502 -0.534 2.433
H -1.635 -1.755 2.250
H -2.302 -0.129 2.212
H -3.914 0.427 0.584
H -5.130 -0.079 -1.506
H -4.438 -1.999 -2.907
H -2.521 -3.400 -2.209
H -1.298 -2.879 -0.128
H -0.848 0.907 -0.297
H 1.562 2.309 -1.202